Conformers (computed, isolated molecules, atoms numbered as in the SMILES, hydrogens last, ±0.4 kJ/mol)

C[C@@](N)(NS(=O)(=O)[C@@H]1CCN[C@H]1[Si](C)(C)C)Oc1ccccn1:

conformer: shape | energy above the lowest (kJ/mol)
1: C1-C2-N3-H27 -44°; C1-C2-N4-S5 -65°; C2-N4-S5-O6 25°; N4-S5-C8-C9 -67°; N11-C12-Si13-C14 -59°; hydrogen bond N4-H···N23 2.04 Å | 0.00
2: C1-C2-N3-H27 177°; C1-C2-N4-S5 55°; C2-N4-S5-O6 146°; N4-S5-C8-C9 -67°; N11-C12-Si13-C14 171°; hydrogen bond N3-H···N23 2.24 Å; hydrogen bond N4-H···N23 2.23 Å | 3.76
3: C1-C2-N3-H27 -172°; C1-C2-N4-S5 -62°; C2-N4-S5-O6 27°; N4-S5-C8-C9 -69°; N11-C12-Si13-C14 54°; hydrogen bond N3-H···N23 2.30 Å | 5.21
4: C1-C2-N3-H27 -45°; C1-C2-N4-S5 30°; C2-N4-S5-O6 -17°; N4-S5-C8-C9 55°; N11-C12-Si13-C14 -151°; hydrogen bond N3-H···N23 2.14 Å | 6.48
5: C1-C2-N3-H27 -62°; C1-C2-N4-S5 -63°; C2-N4-S5-O6 39°; N4-S5-C8-C9 80°; N11-C12-Si13-C14 -176°; hydrogen bond N3-H···N11 2.16 Å; hydrogen bond N4-H···N23 2.02 Å | 11.44

C[C@@](N)(NS(=O)(=O)[C@H]1CCN[C@@H]1[Si](C)(C)C)Oc1ccccn1:

1: C1-C2-N3-H27 -173°; C1-C2-N4-S5 -171°; C2-N4-S5-O6 5°; N4-S5-C8-C9 -54°; N11-C12-Si13-C14 173°; hydrogen bond N3-H···O6 2.07 Å; hydrogen bond N4-H···N23 2.05 Å | 0.00
2: C1-C2-N3-H27 57°; C1-C2-N4-S5 -59°; C2-N4-S5-O6 -14°; N4-S5-C8-C9 67°; N11-C12-Si13-C14 -56°; hydrogen bond N4-H···N23 2.12 Å | 3.82
3: C1-C2-N3-H27 56°; C1-C2-N4-S5 -71°; C2-N4-S5-O6 121°; N4-S5-C8-C9 -60°; N11-C12-Si13-C14 15°; hydrogen bond N3-H···O7 2.25 Å; hydrogen bond N3-H···N23 2.13 Å | 9.01
4: C1-C2-N3-H27 177°; C1-C2-N4-S5 -67°; C2-N4-S5-O6 123°; N4-S5-C8-C9 170°; N11-C12-Si13-C14 39°; hydrogen bond N3-H···N23 2.13 Å; hydrogen bond N3-H···O7 2.24 Å | 13.52
5: C1-C2-N3-H27 -45°; C1-C2-N4-S5 -70°; C2-N4-S5-O6 13°; N4-S5-C8-C9 -176°; N11-C12-Si13-C14 57°; hydrogen bond N4-H···N23 1.92 Å | 17.36

C[C@@](N)(NS(=O)(=O)[C@H]1CCN[C@H]1[Si](C)(C)C)Oc1ccccn1:

1: C1-C2-N3-H27 -54°; C1-C2-N4-S5 -161°; C2-N4-S5-O6 -152°; N4-S5-C8-C9 59°; N11-C12-Si13-C14 -63°; hydrogen bond N3-H···N23 2.26 Å; hydrogen bond N3-H···O7 2.16 Å | 0.00
2: C1-C2-N3-H27 -48°; C1-C2-N4-S5 68°; C2-N4-S5-O6 110°; N4-S5-C8-C9 61°; N11-C12-Si13-C14 -179°; hydrogen bond N3-H···N23 2.18 Å | 6.05
3: C1-C2-N3-H27 -66°; C1-C2-N4-S5 167°; C2-N4-S5-O6 49°; N4-S5-C8-C9 -54°; N11-C12-Si13-C14 -71°; hydrogen bond N3-H···N23 2.21 Å; hydrogen bond N3-H···O6 2.15 Å; hydrogen bond N4-H···N11 2.14 Å | 12.02
4: C1-C2-N3-H27 178°; C1-C2-N4-S5 -68°; C2-N4-S5-O6 117°; N4-S5-C8-C9 58°; N11-C12-Si13-C14 -64°; hydrogen bond N3-H···N23 2.14 Å; hydrogen bond N3-H···O7 2.25 Å | 12.56
5: C1-C2-N3-H27 -44°; C1-C2-N4-S5 56°; C2-N4-S5-O6 -151°; N4-S5-C8-C9 62°; N11-C12-Si13-C14 61°; hydrogen bond N3-H···N23 2.10 Å | 16.56

C[C@@](N)(NS(=O)(=O)c1cccnn1)[Si](C)(C)[C@]12CC[C@H]1NCS2:

1: C1-C2-N3-H27 180°; C1-C2-N4-S5 -23°; C2-N4-S5-O6 -30°; N4-S5-C8-C9 -141°; C1-C2-Si14-C15 82°; hydrogen bond N4-H···N21 1.90 Å | 0.00
2: C1-C2-N3-H27 180°; C1-C2-N4-S5 -31°; C2-N4-S5-O6 -28°; N4-S5-C8-C9 -141°; C1-C2-Si14-C15 81°; hydrogen bond N4-H···N21 1.90 Å | 0.32
3: C1-C2-N3-H27 -75°; C1-C2-N4-S5 -173°; C2-N4-S5-O6 -47°; N4-S5-C8-C9 -135°; C1-C2-Si14-C15 151° | 3.26
4: C1-C2-N3-H27 -174°; C1-C2-N4-S5 -8°; C2-N4-S5-O6 -176°; N4-S5-C8-C9 162°; C1-C2-Si14-C15 173° | 10.54
5: C1-C2-N3-H27 -171°; C1-C2-N4-S5 -65°; C2-N4-S5-O6 47°; N4-S5-C8-C9 135°; C1-C2-Si14-C15 -76° | 11.62

C[C@@](N)(Nc1cnsn1)[C@@H]1[C@@H](S(C)(=O)=O)[C@H](S)[C@H]1S(N)(=O)=O:

1: C1-C2-N3-H26 62°; C1-C2-N4-C5 -59°; C2-N4-C5-C6 166°; C1-C2-C10-C11 57°; C10-C11-S12-C13 -99°; hydrogen bond N3-H···N9 2.28 Å; hydrogen bond N4-H···O21 2.01 Å | 0.00
2: C1-C2-N3-H26 165°; C1-C2-N4-C5 -73°; C2-N4-C5-C6 -170°; C1-C2-C10-C11 171°; C10-C11-S12-C13 64°; hydrogen bond N4-H···O14 1.97 Å | 7.87
3: C1-C2-N3-H26 -165°; C1-C2-N4-C5 52°; C2-N4-C5-C6 -158°; C1-C2-C10-C11 -41°; C10-C11-S12-C13 174°; hydrogen bond N3-H···O22 2.18 Å | 11.27
4: C1-C2-N3-H26 66°; C1-C2-N4-C5 64°; C2-N4-C5-C6 163°; C1-C2-C10-C11 169°; C10-C11-S12-C13 167° | 15.59
5: C1-C2-N3-H26 -171°; C1-C2-N4-C5 -149°; C2-N4-C5-C6 152°; C1-C2-C10-C11 -78°; C10-C11-S12-C13 164° | 20.33

C[C@@](N)(Nc1cnsn1)[C@@H]1[C@H](S(C)(=O)=O)[C@H](S)[C@H]1S(N)(=O)=O:

1: C1-C2-N3-H26 -52°; C1-C2-N4-C5 -57°; C2-N4-C5-C6 163°; C1-C2-C10-C11 -57°; C10-C11-S12-C13 -170°; hydrogen bond N3-H···N9 2.18 Å; hydrogen bond N4-H···O14 1.95 Å; hydrogen bond N20-H···N3 2.05 Å | 0.00
2: C1-C2-N3-H26 -61°; C1-C2-N4-C5 -167°; C2-N4-C5-C6 -175°; C1-C2-C10-C11 -66°; C10-C11-S12-C13 -180°; hydrogen bond N3-H···N9 2.24 Å; hydrogen bond N4-H···O14 2.14 Å | 9.38
3: C1-C2-N3-H26 47°; C1-C2-N4-C5 65°; C2-N4-C5-C6 172°; C1-C2-C10-C11 173°; C10-C11-S12-C13 82°; hydrogen bond N3-H···O15 2.04 Å; hydrogen bond N4-H···O15 2.22 Å | 11.77
4: C1-C2-N3-H26 65°; C1-C2-N4-C5 -40°; C2-N4-C5-C6 81°; C1-C2-C10-C11 -57°; C10-C11-S12-C13 -180°; hydrogen bond N20-H···N3 2.18 Å | 22.25
5: C1-C2-N3-H26 43°; C1-C2-N4-C5 -69°; C2-N4-C5-C6 -74°; C1-C2-C10-C11 174°; C10-C11-S12-C13 -171°; hydrogen bond N3-H···O14 1.94 Å | 22.31